Conformers (computed, isolated molecules, atoms numbered as in the SMILES, hydrogens last, machine-learned potential, ±0.4 kJ/mol):

NCO/N=C/[C@H]1N[C@H](C#C[C@]2(NCF)C[C@@H]2O)[C@H]2NCC[C@@H]2CO1

conformer: shape | energy above the lowest (kJ/mol)
- 1: H25-N1-C2-O3 -54°; N1-C2-O3-N4 -70°; C2-O3-N4-C5 164°; N4-C5-C6-N7 33°; C10-C11-N12-C13 68°; hydrogen bond N7-H···N4 2.27 Å; hydrogen bond O17-H···N4 2.16 Å | 0.00
- 2: H25-N1-C2-O3 -57°; N1-C2-O3-N4 -71°; C2-O3-N4-C5 177°; N4-C5-C6-N7 26°; C10-C11-N12-C13 56°; hydrogen bond N7-H···N4 2.18 Å | 17.98
- 3: H25-N1-C2-O3 -57°; N1-C2-O3-N4 -71°; C2-O3-N4-C5 178°; N4-C5-C6-N7 -10°; C10-C11-N12-C13 64° | 28.58
- 4: H25-N1-C2-O3 60°; N1-C2-O3-N4 179°; C2-O3-N4-C5 178°; N4-C5-C6-N7 -10°; C10-C11-N12-C13 58° | 29.08
- 5: H25-N1-C2-O3 60°; N1-C2-O3-N4 -179°; C2-O3-N4-C5 178°; N4-C5-C6-N7 -119°; C10-C11-N12-C13 67° | 30.02

NCO/N=C/[C@H]1N[C@H](C#C[C@]2(NCF)C[C@@H]2O)[C@@H]2NCC[C@H]2CO1

- 1: H25-N1-C2-O3 -57°; N1-C2-O3-N4 -70°; C2-O3-N4-C5 176°; N4-C5-C6-N7 120°; C10-C11-N12-C13 69° | 0.00
- 2: H25-N1-C2-O3 60°; N1-C2-O3-N4 64°; C2-O3-N4-C5 -173°; N4-C5-C6-N7 90°; C10-C11-N12-C13 -76° | 10.01
- 3: H25-N1-C2-O3 63°; N1-C2-O3-N4 -69°; C2-O3-N4-C5 -179°; N4-C5-C6-N7 -3°; C10-C11-N12-C13 65° | 12.01
- 4: H25-N1-C2-O3 -125°; N1-C2-O3-N4 73°; C2-O3-N4-C5 -170°; N4-C5-C6-N7 28°; C10-C11-N12-C13 -74° | 13.61
- 5: H25-N1-C2-O3 -60°; N1-C2-O3-N4 179°; C2-O3-N4-C5 -179°; N4-C5-C6-N7 -130°; C10-C11-N12-C13 64° | 24.53

NCO/N=C/[C@H]1N[C@@H](C#C[C@@]2(NCF)C[C@@H]2O)[C@@H]2NCC[C@H]2CO1

- 1: H25-N1-C2-O3 -63°; N1-C2-O3-N4 70°; C2-O3-N4-C5 -178°; N4-C5-C6-N7 121°; C10-C11-N12-C13 -53° | 0.00
- 2: H25-N1-C2-O3 -58°; N1-C2-O3-N4 -69°; C2-O3-N4-C5 175°; N4-C5-C6-N7 -119°; C10-C11-N12-C13 67° | 3.69
- 3: H25-N1-C2-O3 -57°; N1-C2-O3-N4 -70°; C2-O3-N4-C5 177°; N4-C5-C6-N7 121°; C10-C11-N12-C13 -45° | 5.85
- 4: H25-N1-C2-O3 61°; N1-C2-O3-N4 179°; C2-O3-N4-C5 -177°; N4-C5-C6-N7 -17°; C10-C11-N12-C13 80°; hydrogen bond O17-H···N12 2.14 Å | 6.28
- 5: H25-N1-C2-O3 60°; N1-C2-O3-N4 179°; C2-O3-N4-C5 -179°; N4-C5-C6-N7 -18°; C10-C11-N12-C13 80°; hydrogen bond O17-H···N12 2.18 Å | 13.22